**Bonds broken and formed, calculated (isolated molecules, 298.15 K, bond dissociation enthalpies in kJ/mol, machine-learned potential, ±3 kJ/mol)**

C(=Cc1ccncc1)OCCc1ccccc1 + chlorine, ClCl → ClC(COC=Cc1ccncc1)c1ccccc1 + hydrogen chloride, Cl
Broken: C-H in C(=Cc1ccncc1)OCCc1ccccc1 378.0, Cl-Cl in chlorine, ClCl 242.0
Formed: C-Cl in ClC(COC=Cc1ccncc1)c1ccccc1 304.7, H-Cl in hydrogen chloride, Cl 431.1
ΔH = 620.0 - 735.8 = -115.8 kJ/mol